**Proton affinities, computed (gas phase, 298.15 K, ±0.02 eV)**

**CS(=O)(=O)c1cccc(C(=O)OCO)c1**

ion formed	atom	proton affinity (eV)
CS(=O)(=O)c1cccc(C(=[OH+])OCO)c1	O	8.566
CS(=O)(=[OH+])c1cccc(C(=O)OCO)c1	O	8.492
CS(=O)(=O)c1cccc(C(=O)[OH+]CO)c1	O	7.689

**COc1ccc(-c2ccccc2)s1**

ion formed	atom	proton affinity (eV)
C[OH+]c1ccc(-c2ccccc2)s1	O	7.985

**O=CCCCB(O)O**

ion formed	atom	proton affinity (eV)
OB(O)CCCC=[OH+]	O	8.282
O=CCCCB(O)[OH2+]	O	7.832